Computed bond lengths and angles (gas phase, atoms numbered as in the SMILES, hydrogens last):

OB(O)c1cc(B(O)O)[nH]n1:

bond: length (Å)
- O1-B2: 1.362
- B2-O3: 1.354
- B2-C4: 1.565
- C4:C5: 1.412
- C5:C6: 1.386
- C6-B7: 1.551
- B7-O8: 1.360
- B7-O9: 1.361
- C6:N10: 1.360
- N10:N11: 1.329
- N11:C4: 1.344

angle: value (degrees)
- O1-B2-O3: 116.9
- O1-B2-C4: 123.2
- O3-B2-C4: 119.9
- B2-C4-C5: 132.5
- B2-C4-N11: 118.0
- C5-C4-N11: 109.5
- C4-C5-C6: 106.5
- C5-C6-B7: 134.3
- C5-C6-N10: 104.5
- B7-C6-N10: 121.2
- C6-B7-O8: 116.8
- C6-B7-O9: 124.0
- O8-B7-O9: 119.3
- C6-N10-N11: 114.1

OB(O)c1cc(O)n[nH]1:

bond: length (Å)
- O1-B2: 1.361
- B2-O3: 1.361
- B2-C4: 1.551
- C4:C5: 1.388
- C5:C6: 1.403
- C6-O7: 1.348
- C6:N8: 1.325
- N8:N9: 1.345
- N9:C4: 1.354

angle: value (degrees)
- O1-B2-O3: 119.2
- O1-B2-C4: 116.9
- O3-B2-C4: 123.9
- B2-C4-C5: 133.4
- B2-C4-N9: 121.2
- C5-C4-N9: 105.4
- C4-C5-C6: 104.5
- C5-C6-O7: 125.9
- C5-C6-N8: 112.5
- O7-C6-N8: 121.6
- C6-N8-N9: 103.8
- N8-N9-C4: 113.8

OB(O)c1cc[nH]n1:

bond: length (Å)
- O1-B2: 1.360
- B2-O3: 1.361
- B2-C4: 1.556
- C4:C5: 1.414
- C5:C6: 1.374
- C6:N7: 1.354
- N7:N8: 1.337
- N8:C4: 1.341

angle: value (degrees)
- O1-B2-O3: 120.0
- O1-B2-C4: 119.4
- O3-B2-C4: 120.6
- B2-C4-C5: 131.6
- B2-C4-N8: 118.0
- C5-C4-N8: 110.4
- C4-C5-C6: 105.3
- C5-C6-N7: 106.2
- C6-N7-N8: 113.0
- N7-N8-C4: 105.1

OB(O)c1ccn[nH]1:

bond: length (Å)
- O1-B2: 1.362
- B2-O3: 1.361
- B2-C4: 1.549
- C4:C5: 1.388
- C5:C6: 1.404
- C6:N7: 1.333
- N7:N8: 1.335
- N8:C4: 1.358

angle: value (degrees)
- O1-B2-O3: 119.1
- O1-B2-C4: 123.9
- O3-B2-C4: 117.0
- B2-C4-C5: 133.9
- B2-C4-N8: 121.4
- C5-C4-N8: 104.7
- C4-C5-C6: 105.4
- C5-C6-N7: 111.4
- C6-N7-N8: 104.2
- N7-N8-C4: 114.3

OCCc1cc(-c2ccco2)[nH]n1:

bond: length (Å)
- O1-C2: 1.412
- C2-C3: 1.525
- C3-C4: 1.496
- C4:C5: 1.408
- C5:C6: 1.383
- C6-C7: 1.442
- C7:C8: 1.360
- C8:C9: 1.430
- C9:C10: 1.354
- C10:O11: 1.362
- C6:N12: 1.351
- N12:N13: 1.344
- N13:C4: 1.335
- O11:C7: 1.364

angle: value (degrees)
- O1-C2-C3: 112.5
- C2-C3-C4: 112.2
- C3-C4-C5: 128.7
- C3-C4-N13: 120.4
- C5-C4-N13: 110.9
- C4-C5-C6: 105.1
- C5-C6-C7: 132.2
- C5-C6-N12: 106.1
- C7-C6-N12: 121.7
- C6-C7-C8: 133.6
- C6-C7-O11: 116.1
- C8-C7-O11: 110.3
- C7-C8-C9: 106.1
- C8-C9-C10: 106.3

OCCc1cc(-c2ccco2)n[nH]1:

bond: length (Å)
- O1-C2: 1.427
- C2-C3: 1.516
- C3-C4: 1.492
- C4:C5: 1.378
- C5:C6: 1.412
- C6-C7: 1.447
- C7:C8: 1.360
- C8:C9: 1.430
- C9:C10: 1.355
- C10:O11: 1.360
- C6:N12: 1.333
- N12:N13: 1.343
- N13:C4: 1.353
- O11:C7: 1.363

angle: value (degrees)
- O1-C2-C3: 107.5
- C2-C3-C4: 113.4
- C3-C4-C5: 131.5
- C3-C4-N13: 122.6
- C5-C4-N13: 105.9
- C4-C5-C6: 104.8
- C5-C6-C7: 128.0
- C5-C6-N12: 111.6
- C7-C6-N12: 120.4
- C6-C7-C8: 133.3
- C6-C7-O11: 116.4
- C8-C7-O11: 110.3
- C7-C8-C9: 106.2
- C8-C9-C10: 106.2